Tautomeric equilibria, computed (isolated molecules, 298.15 K, from a machine-learned potential, ±0.3 kcal/mol)

tautomer A	tautomer B	ΔH (A to B) (kcal/mol)	ΔG (A to B) (kcal/mol)	B at equilibrium (%)
C=C(O)OC(C)=NO	CC(=O)OC(C)=NO	-23.1	-23.5	>99
C=C(O)OC(C)N=O	CC(=O)OC(C)=NO	-41.9	-42.5	>99
CC(=O)OC(C)N=O	CC(=O)OC(C)=NO	-14.5	-14.7	>99
CC(C#N)N=O	CC(C#N)=NO	-18.0	-17.8	>99
CC(C)(C)CCN=O	CC(C)(C)CC=NO	-16.3	-15.9	>99
CC(C)N=O	CC(C)=NO	-17.7	-17.6	>99
CC(C)C(CCO)N=O	CC(C)C(CCO)=NO	-19.1	-18.1	>99
CC(CCO)N=O	CC(CCO)=NO	-19.3	-19.3	>99
CC(CCl)N=O	CC(CCl)=NO	-17.6	-17.6	>99
CC(CN)N=O	CC(CN)=NO	-17.2	-17.0	>99
CC(CO)N=O	CC(CO)=NO	-17.8	-18.3	>99
CC(CP(C)C)N=O	CC(CP(C)C)=NO	-19.1	-18.4	>99
CC(Cl)N=O	CC(Cl)=NO	-18.6	-18.1	>99
CC(F)N=O	CC(F)=NO	-18.2	-18.1	>99